**Reaction thermochemistry (computed, gas phase, 298.15 K, ±0.6 kcal/mol)**

{"reaction": "N#CC1CCC(O)C1 + chlorine (ClCl) → N#CC1CC(O)C(Cl)C1 + hydrogen chloride (Cl)", "type": "chlorination of a saturated carbon", "reaction_enthalpy_kcal_per_mol": -30.9}
{"reaction": "N#CC1CCC(O)C1 → N#CC1CC=CC1 + water (O)", "type": "loss of water", "reaction_enthalpy_kcal_per_mol": 9.3}